Proton affinities of O=Cc1coc(Cc2ccccc2)n1, calculated (gas phase, 298.15 K, machine-learned potential, ±0.6 kcal/mol):

ion formed: atom | proton affinity (kcal/mol)
O=Cc1coc(Cc2ccccc2)[nH+]1: N | 217.7
[OH+]=Cc1coc(Cc2ccccc2)n1: O | 203.7